## Bond lengths and angles (calculated, isolated molecules, atoms numbered as in the SMILES, hydrogens last)

### C=C[C@@H]1[C@@H](Cl)[C@@]2(C#N)C[C@H](F)O[C@@H]12

bond: length (Å)
C1=C2: 1.332
C2-C3: 1.485
C3-C4: 1.543
C4-Cl5: 1.765
C4-C6: 1.548
C6-C7: 1.453
C7#N8: 1.157
C6-C9: 1.534
C9-C10: 1.518
C10-F11: 1.382
C10-O12: 1.385
O12-C13: 1.416
C13-C3: 1.551
C13-C6: 1.555

angle: value (degrees)
C1-C2-C3: 123.9
C2-C3-C4: 117.5
C2-C3-C13: 119.2
C4-C3-C13: 87.7
C3-C4-Cl5: 117.8
C3-C4-C6: 90.4
Cl5-C4-C6: 118.2
C4-C6-C7: 115.3
C4-C6-C9: 117.2
C4-C6-C13: 87.4
C7-C6-C9: 113.9
C7-C6-C13: 118.5
C9-C6-C13: 101.2
C6-C7-N8: 177.6

### C=C[C@@H]1[C@@H](Cn2cnnn2)C[C@@H]2CC[C@@H](N)O[C@@H]2[C@@H]1SC

bond: length (Å)
C1=C2: 1.333
C2-C3: 1.498
C3-C4: 1.546
C4-C5: 1.529
C5-N6: 1.455
N6:C7: 1.339
C7:N8: 1.314
N8:N9: 1.357
N9:N10: 1.293
C4-C11: 1.539
C11-C12: 1.524
C12-C13: 1.527
C13-C14: 1.521
C14-C15: 1.526
C15-N16: 1.433
C15-O17: 1.439
O17-C18: 1.413
C18-C19: 1.533
C19-S20: 1.821
S20-C21: 1.800
C19-C3: 1.535
N10:N6: 1.345
C18-C12: 1.549

angle: value (degrees)
C1-C2-C3: 123.3
C2-C3-C4: 111.4
C2-C3-C19: 113.1
C4-C3-C19: 110.1
C3-C4-C5: 111.1
C3-C4-C11: 111.5
C5-C4-C11: 112.6
C4-C5-N6: 113.1
C5-N6-C7: 130.2
C5-N6-N10: 122.0
C7-N6-N10: 107.6
N6-C7-N8: 109.4
C7-N8-N9: 105.3
N8-N9-N10: 110.9

### C=C[C@@H]1[C@@H](N(C(=O)OC)C(=O)c2cnccn2)N1C(N)=O

bond: length (Å)
C1=C2: 1.332
C2-C3: 1.473
C3-C4: 1.482
C4-N5: 1.438
N5-C6: 1.398
C6=O7: 1.203
C6-O8: 1.330
O8-C9: 1.432
N5-C10: 1.396
C10=O11: 1.210
C10-C12: 1.495
C12:C13: 1.392
C13:N14: 1.332
N14:C15: 1.334
C15:C16: 1.391
C16:N17: 1.331
C4-N18: 1.438
N18-C19: 1.418
C19-N20: 1.358
C19=O21: 1.211
N18-C3: 1.485
N17:C12: 1.332

angle: value (degrees)
C1-C2-C3: 122.4
C2-C3-C4: 119.4
C2-C3-N18: 120.1
C4-C3-N18: 58.0
C3-C4-N5: 119.4
C3-C4-N18: 61.1
N5-C4-N18: 115.8
C4-N5-C6: 119.3
C4-N5-C10: 118.2
C6-N5-C10: 120.8
N5-C6-O7: 124.9
N5-C6-O8: 109.6
O7-C6-O8: 125.5
C6-O8-C9: 114.2

### C=C[C@@H]1[C@H](N(C(=O)OC)C(=O)c2cnccn2)N1C(N)=O

bond: length (Å)
C1=C2: 1.331
C2-C3: 1.482
C3-C4: 1.498
C4-N5: 1.438
N5-C6: 1.384
C6=O7: 1.208
C6-O8: 1.332
O8-C9: 1.434
N5-C10: 1.404
C10=O11: 1.208
C10-C12: 1.496
C12:C13: 1.392
C13:N14: 1.333
N14:C15: 1.333
C15:C16: 1.392
C16:N17: 1.330
C4-N18: 1.442
N18-C19: 1.419
C19-N20: 1.353
C19=O21: 1.211
N18-C3: 1.444
N17:C12: 1.333

angle: value (degrees)
C1-C2-C3: 123.7
C2-C3-C4: 122.9
C2-C3-N18: 117.7
C4-C3-N18: 58.7
C3-C4-N5: 120.8
C3-C4-N18: 58.8
N5-C4-N18: 115.8
C4-N5-C6: 116.3
C4-N5-C10: 118.1
C6-N5-C10: 124.6
N5-C6-O7: 123.6
N5-C6-O8: 112.0
O7-C6-O8: 124.3
C6-O8-C9: 114.2